# Geometry (calculated, isolated molecules, Å, at the energy minimum)

## COC(=O)[C@@H](Cl)O[C@H]1CCCCC[C@H]1OC(F)(F)F, C11H16ClF3O4

35
C11H16ClF3O4
H 1.629 0.398 1.506
F -3.714 0.774 -0.762
Cl -0.544 -2.368 -2.346
O 2.043 -0.751 -3.152
H 3.634 -2.012 -3.572
C 0.344 -0.990 -1.565
F -3.205 2.784 -0.218
H -1.840 -0.964 -0.404
C -0.204 -1.056 2.678
H 3.408 -0.586 -4.625
H 0.707 0.424 3.912
C -1.071 -0.607 0.285
H -0.062 -0.098 -2.038
C 0.076 1.671 0.731
O 2.638 -1.627 -1.165
C -2.875 1.782 -1.043
H 1.461 1.934 2.324
O 0.212 -1.008 -0.205
C 0.107 0.404 3.001
F -3.101 2.176 -2.283
H -1.986 1.142 1.078
C -1.286 -1.287 1.628
C 0.897 1.106 1.894
C 1.815 -1.173 -1.907
H 0.700 1.715 -0.163
H -0.230 2.696 0.945
H 4.083 -0.402 -2.980
H -2.254 -0.952 2.009
O -1.592 1.432 -0.934
H -1.372 -2.357 1.438
H 0.717 -1.540 2.349
C 3.388 -0.954 -3.606
H -0.812 0.952 3.233
C -1.190 0.912 0.369
H -0.520 -1.568 3.588

Rotational constants (GHz): 0.394, 0.246, 0.196

## C[C@@H]1[C@@H](Cl)CC[C@H]1OCC=O, C8H13ClO2

24
C8H13ClO2
C -0.640 -1.666 1.664
H -2.327 -1.290 -0.474
H 0.340 -1.630 2.135
H -1.392 -1.790 2.442
H -0.429 0.552 -2.256
H -0.137 1.828 -1.081
O 1.320 0.325 0.306
C -2.203 -0.370 0.097
H 2.573 -0.603 -1.063
H -2.313 1.733 -0.251
C 2.363 0.384 -0.633
H -0.676 -2.542 1.014
H 0.318 -1.101 -0.769
C -0.892 -0.405 0.867
C 3.601 0.878 0.074
H -0.869 0.471 1.524
H 3.476 1.069 1.154
C -2.067 0.838 -0.821
C -0.574 0.839 -1.216
H 2.138 1.068 -1.459
O 4.650 1.050 -0.491
C 0.112 -0.154 -0.251
Cl -3.630 -0.272 1.162
H -2.742 0.790 -1.672

Rotational constants (GHz): 2.531, 0.384, 0.349

## C[C@@H]1[C@@H](OCC=O)CC[C@@H]1Cl, C8H13ClO2

24
C8H13ClO2
H 0.744 0.834 3.130
C -0.756 1.379 1.639
C -2.141 1.104 -0.539
O 0.571 -0.384 -1.176
H -2.848 0.417 -0.077
C -0.099 -0.318 0.073
H -2.028 0.833 -1.588
H 1.344 1.688 1.708
C 1.019 -1.679 -1.486
H 0.600 -1.238 1.923
H 1.662 -0.644 -3.333
H 1.737 -2.057 -0.750
C 1.693 -1.628 -2.834
H -0.976 2.420 1.854
H 1.881 -0.502 0.965
H -0.840 -1.124 0.115
C 0.849 -0.387 1.292
C -0.797 1.040 0.155
Cl -1.987 0.430 2.554
H -0.113 1.753 -0.318
H 0.185 -2.390 -1.535
O 2.225 -2.585 -3.335
H -2.563 2.107 -0.491
C 0.637 0.931 2.054

Rotational constants (GHz): 2.154, 0.426, 0.396

## C[C@H]1[C@@H](OCC=O)CC[C@@H]1Cl, C8H13ClO2

24
C8H13ClO2
H 2.512 -0.645 -0.899
O 4.090 1.457 -1.403
H -1.475 -2.268 1.579
H -0.523 0.588 1.881
C -1.220 -0.146 1.483
H 1.789 0.257 -2.238
H -0.160 -2.606 -0.308
H -0.046 -1.715 2.438
C 2.019 0.295 -1.166
H 1.220 -1.801 0.413
C -0.145 -0.448 -0.593
C 0.150 -1.713 0.233
Cl -2.715 0.032 2.442
C -1.780 1.528 -0.382
C -1.443 0.101 -0.003
H -2.244 -0.572 -0.325
H -1.883 1.629 -1.462
H -0.240 -0.655 -1.663
C 2.986 1.428 -0.923
H 2.605 2.236 -0.275
H -2.718 1.830 0.081
H -0.995 2.206 -0.052
O 0.865 0.538 -0.406
C -0.649 -1.559 1.547

Rotational constants (GHz): 1.986, 0.431, 0.402

## COC(=O)[C@@H]1C[C@@H](Cl)C(=O)O1, C6H7ClO4

18
C6H7ClO4
O -0.825 -1.891 0.282
H -1.166 2.060 0.970
H -0.927 -2.689 -1.634
H -1.613 -3.656 -0.296
C -0.795 -3.019 -0.608
H 0.156 -3.536 -0.516
C 0.107 -0.969 0.036
C -0.042 0.217 0.970
H -0.552 -0.082 1.880
C 0.462 2.047 -0.427
Cl 0.259 3.779 -0.691
C -0.726 1.380 0.242
O 2.664 2.295 0.621
O 0.928 -1.031 -0.841
H -1.495 1.057 -0.455
C 1.613 1.748 0.529
O 1.251 0.701 1.322
H 0.701 1.591 -1.385

Rotational constants (GHz): 2.056, 0.543, 0.490

## COC(=O)[C@@H]1C[C@H](Cl)C(=O)O1, C6H7ClO4

18
C6H7ClO4
C -0.697 -0.805 -0.513
H 0.019 -1.867 2.549
H -1.770 -1.990 0.929
O 2.050 -2.372 0.817
Cl 0.727 0.349 2.226
H 0.213 2.738 -2.213
C -0.524 0.679 -0.802
C 1.030 -1.786 0.635
C 0.895 2.400 -1.437
O 0.526 -1.535 -0.601
C 0.072 -1.221 1.681
O -1.449 1.445 -0.702
C -1.217 -1.052 0.906
H -1.370 -1.198 -1.271
H 1.925 2.495 -1.757
O 0.703 1.001 -1.184
H 0.717 2.967 -0.528
H -1.851 -0.247 1.264

Rotational constants (GHz): 1.386, 0.787, 0.736